## Reaction energies (calculated, isolated molecules, 298.15 K, ±0.7 kcal/mol)

{"reaction": "NC(=O)c1cccc(Cl)n1 + nitric acid, O[N+](=O)[O-] -> NC(=O)c1cc([N+](=O)[O-])cc(Cl)n1 + water, O", "heat_of_reaction_kcal_per_mol": -25.4, "gibbs_energy_of_reaction_kcal_per_mol": -24.1}
{"reaction": "NC(=O)c1cccc(Cl)n1 + chlorine, ClCl -> NC(=O)c1nc(Cl)ccc1Cl + hydrogen chloride, Cl", "heat_of_reaction_kcal_per_mol": -22.0, "gibbs_energy_of_reaction_kcal_per_mol": -21.4}
{"reaction": "NC(=O)c1cccc(Cl)n1 + nitric acid, O[N+](=O)[O-] -> NC(=O)c1nc(Cl)ccc1[N+](=O)[O-] + water, O", "heat_of_reaction_kcal_per_mol": -18.8, "gibbs_energy_of_reaction_kcal_per_mol": -17.4}
{"reaction": "NC(=O)c1cccc(Cl)n1 + chlorine, ClCl -> NC(=O)c1cc(Cl)cc(Cl)n1 + hydrogen chloride, Cl", "heat_of_reaction_kcal_per_mol": -28.1, "gibbs_energy_of_reaction_kcal_per_mol": -27.7}
{"reaction": "NC(=O)c1cccc(Cl)n1 + water, O -> ammonia, N + O=C(O)c1cccc(Cl)n1", "heat_of_reaction_kcal_per_mol": 4.3, "gibbs_energy_of_reaction_kcal_per_mol": 4.7}